Computed conformers of CS(=O)(=O)CNC(=O)CO (isolated molecules, atoms numbered as in the SMILES, hydrogens last, ±0.4 kJ/mol)

{"conformer": "1", "shape": "C1-S2-C5-N6 -70°; S2-C5-N6-C7 97°; C5-N6-C7-O8 5°; N6-C7-C9-O10 177°; C7-C9-O10-H19 5°; hydrogen bond O10-H···O8 2.01 Å", "delta_e_kj_per_mol": 0.0}
{"conformer": "2", "shape": "C1-S2-C5-N6 -66°; S2-C5-N6-C7 98°; C5-N6-C7-O8 1°; N6-C7-C9-O10 0°; C7-C9-O10-H19 171°", "delta_e_kj_per_mol": 0.3}
{"conformer": "3", "shape": "C1-S2-C5-N6 73°; S2-C5-N6-C7 -95°; C5-N6-C7-O8 -3°; N6-C7-C9-O10 -11°; C7-C9-O10-H19 -90°", "delta_e_kj_per_mol": 0.3}
{"conformer": "4", "shape": "C1-S2-C5-N6 -69°; S2-C5-N6-C7 96°; C5-N6-C7-O8 3°; N6-C7-C9-O10 -6°; C7-C9-O10-H19 -91°", "delta_e_kj_per_mol": 1.5}

19
CS(=O)(=O)CNC(=O)CO conformer 1, 0.0 kJ/mol
C 0.97 1.97 0.61
S 1.57 0.56 1.47
O 0.70 0.30 2.58
O 2.98 0.70 1.66
C 1.34 -0.80 0.32
N -0.04 -1.13 0.14
C -0.75 -0.64 -0.91
O -0.25 0.02 -1.80
C -2.23 -1.00 -0.94
O -2.85 -0.39 -2.03
H -0.08 1.83 0.36
H 1.57 2.13 -0.29
H 1.08 2.80 1.30
H 1.90 -1.62 0.77
H 1.78 -0.52 -0.64
H -0.54 -1.51 0.92
H -2.69 -0.66 -0.01
H -2.33 -2.08 -0.99
H -2.13 0.04 -2.53

19
CS(=O)(=O)CNC(=O)CO conformer 2, 0.3 kJ/mol
C -0.16 -1.24 -2.00
S -1.50 -1.41 -0.86
O -1.14 -2.41 0.11
O -2.72 -1.52 -1.59
C -1.55 0.17 -0.01
N -0.39 0.40 0.80
C 0.63 1.16 0.35
O 0.65 1.71 -0.74
C 1.80 1.31 1.30
O 1.54 0.59 2.49
H -0.37 -0.40 -2.67
H -0.13 -2.17 -2.55
H 0.76 -1.07 -1.46
H -1.64 0.95 -0.75
H -2.45 0.11 0.60
H -0.27 -0.09 1.67
H 2.69 0.95 0.79
H 1.92 2.38 1.49
H 2.33 0.58 3.03

19
CS(=O)(=O)CNC(=O)CO conformer 3, 0.3 kJ/mol
C -1.35 -1.90 0.38
S 0.00 -1.57 1.46
O 0.55 -2.82 1.91
O -0.40 -0.57 2.41
C 1.25 -0.82 0.40
N 0.91 0.52 0.02
C 0.28 0.79 -1.15
O 0.00 -0.06 -1.98
C -0.03 2.25 -1.37
O 0.16 3.06 -0.22
H -2.12 -2.33 1.01
H -1.03 -2.60 -0.38
H -1.69 -0.97 -0.07
H 2.15 -0.85 1.01
H 1.36 -1.44 -0.48
H 1.02 1.27 0.68
H -1.05 2.32 -1.76
H 0.64 2.62 -2.15
H -0.66 3.09 0.27

19
CS(=O)(=O)CNC(=O)CO conformer 4, 1.5 kJ/mol
C 1.60 1.76 0.15
S 0.41 1.83 -1.15
O 0.03 3.20 -1.36
O 0.88 1.03 -2.24
C -1.03 1.00 -0.47
N -0.83 -0.40 -0.29
C -0.46 -0.91 0.91
O -0.32 -0.25 1.92
C -0.19 -2.41 0.91
O -0.50 -3.05 -0.31
H 1.81 0.72 0.39
H 2.49 2.24 -0.25
H 1.22 2.30 1.01
H -1.82 1.21 -1.19
H -1.27 1.46 0.49
H -0.76 -1.00 -1.10
H 0.87 -2.54 1.10
H -0.73 -2.83 1.76
H -1.41 -3.35 -0.28